## Conformers, computed (isolated molecules, atoms numbered as in the SMILES, hydrogens last, machine-learned potential, ±0.004 eV)

### c1c[nH]c(CCC[C@H]2CC[C@@H]3NCCC[C@H]23)c1

conformer: shape | relative energy (eV)
1: N3-C4-C5-C6 -59°; C4-C5-C6-C7 -61°; C5-C6-C7-C8 177°; C6-C7-C8-C9 62°; C10 on C11 axial; C8 on C16 equatorial | 0.000
2: N3-C4-C5-C6 135°; C4-C5-C6-C7 -64°; C5-C6-C7-C8 174°; C6-C7-C8-C9 172°; C10 on C11 axial; C8 on C16 equatorial | 0.010
3: N3-C4-C5-C6 -75°; C4-C5-C6-C7 -180°; C5-C6-C7-C8 175°; C6-C7-C8-C9 171°; C10 on C11 axial; C8 on C16 equatorial | 0.018
4: N3-C4-C5-C6 -143°; C4-C5-C6-C7 66°; C5-C6-C7-C8 -179°; C6-C7-C8-C9 63°; C10 on C11 axial; C8 on C16 equatorial | 0.022
5: N3-C4-C5-C6 -125°; C4-C5-C6-C7 64°; C5-C6-C7-C8 -176°; C6-C7-C8-C9 172°; C10 on C11 axial; C8 on C16 equatorial | 0.029

### C1CC(C2=NCCO2)C1

conformer: shape; relative energy (eV)
1: C2-C3-C4-N5 -4°; 0.000
2: C2-C3-C4-N5 -130°; 0.001
3: C2-C3-C4-N5 -1°; 0.016